# Deprotonation enthalpies, computed (isolated molecules, 298.15 K, ±2 kJ/mol)

## C#CCCC(F)CCl

| ion formed | atom | deprotonation enthalpy (kJ/mol) |
| --- | --- | --- |
| [C-]#CCCC(F)CCl | C | 1552.8 |

## C#CCCC(F)c1ccc(C#N)cc1

| ion formed | atom | deprotonation enthalpy (kJ/mol) |
| --- | --- | --- |
| [C-]#CCCC(F)c1ccc(C#N)cc1 | C | 1530.8 |